**Conformers (computed, gas phase, atoms numbered as in the SMILES, hydrogens last, ±0.1 kcal/mol)**

C=CO[C@@H](/C=C\CN)c1ccc([N+](=O)[O-])cc1:

conformer: shape | ΔE (kcal/mol)
1: C1-C2-O3-C4 -1°; C2-O3-C4-C5 77°; O3-C4-C5-C6 -137°; C5-C6-C7-N8 -100°; C6-C7-N8-H26 -172° | 0.00
2: C1-C2-O3-C4 4°; C2-O3-C4-C5 165°; O3-C4-C5-C6 -138°; C5-C6-C7-N8 134°; C6-C7-N8-H26 -67° | 0.08
3: C1-C2-O3-C4 3°; C2-O3-C4-C5 166°; O3-C4-C5-C6 -143°; C5-C6-C7-N8 -106°; C6-C7-N8-H26 -68° | 0.11
4: C1-C2-O3-C4 1°; C2-O3-C4-C5 77°; O3-C4-C5-C6 -135°; C5-C6-C7-N8 133°; C6-C7-N8-H26 176° | 0.28
5: C1-C2-O3-C4 2°; C2-O3-C4-C5 166°; O3-C4-C5-C6 -150°; C5-C6-C7-N8 26°; C6-C7-N8-H26 64° | 0.34

C[C@@H](c1c[nH]nn1)[C@H](F)C#N:

1: C1-C2-C3-C4 11°; C1-C2-C8-F9 61° | 0.00
2: C1-C2-C3-C4 -123°; C1-C2-C8-F9 178° | 0.83
3: C1-C2-C3-C4 95°; C1-C2-C8-F9 -62° | 1.68
4: C1-C2-C3-C4 -165°; C1-C2-C8-F9 -65° | 2.01
5: C1-C2-C3-C4 70°; C1-C2-C8-F9 179° | 3.30

CN(C)/C=C\C(=O)OCCN:

1: C1-N2-C4-C5 -16°; C4-C5-C6-O7 -13°; C5-C6-O8-C9 176°; C6-O8-C9-C10 84°; O8-C9-C10-N11 58° | 0.00
2: C1-N2-C4-C5 -164°; C4-C5-C6-O7 11°; C5-C6-O8-C9 -173°; C6-O8-C9-C10 83°; O8-C9-C10-N11 59° | 0.14
3: C1-N2-C4-C5 -20°; C4-C5-C6-O7 -11°; C5-C6-O8-C9 178°; C6-O8-C9-C10 -179°; O8-C9-C10-N11 -64° | 0.28
4: C1-N2-C4-C5 164°; C4-C5-C6-O7 -13°; C5-C6-O8-C9 176°; C6-O8-C9-C10 84°; O8-C9-C10-N11 179° | 0.59

CO[C@@H](C=O)C(=O)/C(=N\OC(F)F)c1cn[nH]c1:

1: C1-O2-C3-C4 169°; O2-C3-C4-O5 174°; O2-C3-C6-O7 -21°; C3-C6-C8-N9 -68°; C8-N9-O10-C11 164° | 0.00
2: C1-O2-C3-C4 81°; O2-C3-C4-O5 -7°; O2-C3-C6-O7 -161°; C3-C6-C8-N9 66°; C8-N9-O10-C11 -165° | 0.01
3: C1-O2-C3-C4 166°; O2-C3-C4-O5 -178°; O2-C3-C6-O7 -10°; C3-C6-C8-N9 -71°; C8-N9-O10-C11 167° | 0.52
4: C1-O2-C3-C4 81°; O2-C3-C4-O5 -8°; O2-C3-C6-O7 -165°; C3-C6-C8-N9 67°; C8-N9-O10-C11 -165° | 0.69
5: C1-O2-C3-C4 165°; O2-C3-C4-O5 -177°; O2-C3-C6-O7 -5°; C3-C6-C8-N9 -69°; C8-N9-O10-C11 -171° | 0.73

O=Cc1nn([C@@H](O)c2nccnn2)cc1SC/C=N\O:

1: O1-C2-C3-N4 -171°; N4-N5-C6-O7 -34°; N5-C6-O7-H23 58°; N5-C6-C8-N9 -84°; C14-C15-S16-C17 108° | 0.00
2: O1-C2-C3-N4 -172°; N4-N5-C6-O7 -77°; N5-C6-O7-H23 90°; N5-C6-C8-N9 -104°; C14-C15-S16-C17 119°; hydrogen bond O7-H···N9 2.13 Å | 1.18
3: O1-C2-C3-N4 -174°; N4-N5-C6-O7 128°; N5-C6-O7-H23 110°; N5-C6-C8-N9 67°; C14-C15-S16-C17 121°; hydrogen bond O7-H···N13 2.00 Å | 1.52
4: O1-C2-C3-N4 172°; N4-N5-C6-O7 122°; N5-C6-O7-H23 94°; N5-C6-C8-N9 -94°; C14-C15-S16-C17 -119°; hydrogen bond O7-H···N9 2.12 Å | 1.60
5: O1-C2-C3-N4 173°; N4-N5-C6-O7 145°; N5-C6-O7-H23 94°; N5-C6-C8-N9 -90°; C14-C15-S16-C17 -120°; hydrogen bond O7-H···N9 2.11 Å | 2.86